## Electron affinities of radicals (computed, isolated molecules, 298.15 K, ±0.5 kcal/mol)

radical: anion; electron affinity (kcal/mol)
[O]CC1CCN(C2CC2)C1: [O-]CC1CCN(C2CC2)C1; 46.1